Computed conformers (isolated molecules, atoms numbered as in the SMILES, hydrogens last, from a machine-learned potential, ±0.1 kcal/mol)

C[Si](C)(C)C(=O)CCC(=O)Cc1ccccc1

conformer,shape,energy above the lowest (kcal/mol)
1,C1-Si2-C5-O6 -22°; Si2-C5-C7-C8 -176°; C5-C7-C8-C9 88°; C7-C8-C9-O10 113°; C8-C9-C11-C12 92°,0.00
2,C1-Si2-C5-O6 174°; Si2-C5-C7-C8 -144°; C5-C7-C8-C9 63°; C7-C8-C9-O10 7°; C8-C9-C11-C12 73°,0.04
3,C1-Si2-C5-O6 140°; Si2-C5-C7-C8 -157°; C5-C7-C8-C9 65°; C7-C8-C9-O10 7°; C8-C9-C11-C12 58°,0.06
4,C1-Si2-C5-O6 14°; Si2-C5-C7-C8 -155°; C5-C7-C8-C9 64°; C7-C8-C9-O10 7°; C8-C9-C11-C12 61°,0.07
5,C1-Si2-C5-O6 -53°; Si2-C5-C7-C8 148°; C5-C7-C8-C9 -63°; C7-C8-C9-O10 -10°; C8-C9-C11-C12 162°,0.71

C[Si](C)(C)C(=O)CCC(=O)OC(F)(F)F

conformer,shape,energy above the lowest (kcal/mol)
1,C1-Si2-C5-O6 -22°; Si2-C5-C7-C8 164°; C5-C7-C8-C9 -66°; C7-C8-C9-O10 -15°; C8-C9-O11-C12 179°,0.00
2,C1-Si2-C5-O6 129°; Si2-C5-C7-C8 -171°; C5-C7-C8-C9 66°; C7-C8-C9-O10 19°; C8-C9-O11-C12 -178°,0.05
3,C1-Si2-C5-O6 74°; Si2-C5-C7-C8 178°; C5-C7-C8-C9 180°; C7-C8-C9-O10 1°; C8-C9-O11-C12 180°,1.09
4,C1-Si2-C5-O6 -123°; Si2-C5-C7-C8 179°; C5-C7-C8-C9 180°; C7-C8-C9-O10 0°; C8-C9-O11-C12 -180°,1.13
5,C1-Si2-C5-O6 -30°; Si2-C5-C7-C8 169°; C5-C7-C8-C9 -55°; C7-C8-C9-O10 153°; C8-C9-O11-C12 179°,1.17

C[Si](C)(C)C(=O)CCC(=O)[N+](=O)[O-]

conformer,shape,energy above the lowest (kcal/mol)
1,C1-Si2-C5-O6 143°; Si2-C5-C7-C8 -175°; C5-C7-C8-C9 64°; C7-C8-C9-O10 23°; C8-C9-N11-O12 -14°,0.00
2,C1-Si2-C5-O6 101°; Si2-C5-C7-C8 168°; C5-C7-C8-C9 37°; C7-C8-C9-O10 -139°; C8-C9-N11-O12 14°,0.37
3,C1-Si2-C5-O6 83°; Si2-C5-C7-C8 177°; C5-C7-C8-C9 179°; C7-C8-C9-O10 1°; C8-C9-N11-O12 178°,1.49
4,C1-Si2-C5-O6 -1°; Si2-C5-C7-C8 -180°; C5-C7-C8-C9 -179°; C7-C8-C9-O10 0°; C8-C9-N11-O12 1°,1.54
5,C1-Si2-C5-O6 -166°; Si2-C5-C7-C8 178°; C5-C7-C8-C9 -178°; C7-C8-C9-O10 99°; C8-C9-N11-O12 -175°,1.62

C[Si](C)(C)C(=O)CCC(=O)c1ccccc1

conformer,shape,energy above the lowest (kcal/mol)
1,C1-Si2-C5-O6 -51°; Si2-C5-C7-C8 -127°; C5-C7-C8-C9 64°; C7-C8-C9-O10 -5°; C8-C9-C11-C12 -175°,0.00
2,C1-Si2-C5-O6 34°; Si2-C5-C7-C8 -152°; C5-C7-C8-C9 67°; C7-C8-C9-O10 3°; C8-C9-C11-C12 -1°,0.50
3,C1-Si2-C5-O6 136°; Si2-C5-C7-C8 -175°; C5-C7-C8-C9 179°; C7-C8-C9-O10 0°; C8-C9-C11-C12 179°,1.55
4,C1-Si2-C5-O6 5°; Si2-C5-C7-C8 -180°; C5-C7-C8-C9 180°; C7-C8-C9-O10 -1°; C8-C9-C11-C12 -1°,1.58
5,C1-Si2-C5-O6 94°; Si2-C5-C7-C8 -179°; C5-C7-C8-C9 68°; C7-C8-C9-O10 37°; C8-C9-C11-C12 25°,1.71